## Conformers, computed (isolated molecules, atoms numbered as in the SMILES, hydrogens last, from a machine-learned potential, ±0.1 kcal/mol)

### C[C@@H](c1ccccn1)c1ccnc2oc3ncncc3c12

conformer  shape                                 energy above the lowest (kcal/mol)
1          C1-C2-C3-C4 87°; C1-C2-C9-C10 -11°    0.00
2          C1-C2-C3-C4 167°; C1-C2-C9-C10 108°   0.73
3          C1-C2-C3-C4 -134°; C1-C2-C9-C10 -56°  1.72

### C[C@@H](c1ccccn1)c1cnnc2ccccc12

conformer  shape                                 energy above the lowest (kcal/mol)
1          C1-C2-C3-C4 75°; C1-C2-C9-C10 -13°    0.00
2          C1-C2-C3-C4 -178°; C1-C2-C9-C10 109°  0.81
3          C1-C2-C3-C4 -175°; C1-C2-C9-C10 109°  0.82
4          C1-C2-C3-C4 -145°; C1-C2-C9-C10 -97°  1.38
5          C1-C2-C3-C4 -102°; C1-C2-C9-C10 -14°  1.44

### C[C@@H](c1ccccn1)c1nc[nH]n1

conformer  shape                                 energy above the lowest (kcal/mol)
1          C1-C2-C3-C4 74°; C1-C2-C9-N10 -53°    0.00
2          C1-C2-C3-C4 -178°; C1-C2-C9-N10 -56°  0.95

### C[C@@H](c1ccccn1)c1ncsc1C(F)(F)F

conformer  shape                                                        energy above the lowest (kcal/mol)
1          C1-C2-C3-C4 70°; C1-C2-C9-N10 -49°; S12-C13-C14-F15 118°     0.00
2          C1-C2-C3-C4 65°; C1-C2-C9-N10 -52°; S12-C13-C14-F15 117°     0.03
3          C1-C2-C3-C4 105°; C1-C2-C9-N10 -41°; S12-C13-C14-F15 111°    0.11
4          C1-C2-C3-C4 -169°; C1-C2-C9-N10 -63°; S12-C13-C14-F15 -119°  0.52
5          C1-C2-C3-C4 -105°; C1-C2-C9-N10 -7°; S12-C13-C14-F15 24°     0.97

### C[C@@H](c1ccccn1)c1nnn(C)c1N(C)C

conformer  shape                                                      energy above the lowest (kcal/mol)
1          C1-C2-C3-C4 70°; C1-C2-C9-N10 -12°; N12-C14-N15-C16 143°   0.00
2          C1-C2-C3-C4 -166°; C1-C2-C9-N10 101°; N12-C14-N15-C16 95°  1.54
3          C1-C2-C3-C4 179°; C1-C2-C9-N10 123°; N12-C14-N15-C16 139°  1.72

### C[C@@H](c1cccnc1)[C@@H]1[C@@H]2C[C@@H](C(F)F)C[C@@H]2C[C@@H]2NCC[C@@H]12

conformer  shape                                                                                                                                                                    energy above the lowest (kcal/mol)
1          C1-C2-C3-C4 67°; C1-C2-C9-C10 -175°; C11-C12-C13-F14 178°; C2 on C9 equatorial; C11 on C10 axial; C16 on C17 equatorial; N20 on C19 equatorial; C22 on C23 equatorial    0.00
2          C1-C2-C3-C4 -113°; C1-C2-C9-C10 -175°; C11-C12-C13-F14 -63°; C2 on C9 equatorial; C11 on C10 axial; C16 on C17 equatorial; N20 on C19 equatorial; C22 on C23 equatorial  0.19
3          C1-C2-C3-C4 68°; C1-C2-C9-C10 -173°; C11-C12-C13-F14 54°; C2 on C9 equatorial; C11 on C10 axial; C16 on C17 equatorial; N20 on C19 equatorial; C22 on C23 equatorial     0.55
4          C1-C2-C3-C4 21°; C1-C2-C9-C10 -66°; C11-C12-C13-F14 54°; C2 on C9 equatorial; C11 on C10 axial; C16 on C17 equatorial; N20 on C19 equatorial; C22 on C23 equatorial      1.02
5          C1-C2-C3-C4 17°; C1-C2-C9-C10 85°; C11-C12-C13-F14 -64°; C2 on C9 equatorial; C11 on C10 axial; C16 on C17 equatorial; N20 on C19 equatorial; C22 on C23 equatorial      1.17